**Bracelet cut from magnesium oxide, Mg16O16, heated, 1.5 ps at each temperature, computed**

temperature (K)  bonds left from before heating  pieces  outcome
300              100%                            1       bends but holds
700              93%                             1       folds up
1100             93%                             1       folds up
1600             93%                             1       folds up
2200             89%                             1       bends but holds

**Fish cut from potassium bromide, K20Br20, heated, 1.5 ps at each temperature**

| temperature (K) | bonds left from before heating | pieces | outcome |
| --- | --- | --- | --- |
| 300 | 100% | 1 | bends but holds |
| 700 | 91% | 1 | bends but holds |
| 1100 | 85% | 1 | bends but holds |
| 1600 | 60% | 1 | loses its order |
| 2200 | 43% | 1 | loses its order |

Relaxed (Å):
Br (-9.32, -3.06, -4.89); K (-12.22, -3.36, -4.44); Br (-12.79, -1.49, -2.17); K (-12.69, 0.55, 0.15); Br (-12.68, 3.51, 0.85); K (-9.54, -0.67, -2.77); Br (-9.57, 0.24, 0.42); Br (-9.55, 2.48, -3.49); K (-9.90, 3.37, -0.48); Br (-6.21, -0.45, -2.39); K (-6.55, 0.69, 0.51); K (-6.52, 2.61, -3.23); Br (-6.64, 3.78, -0.22); K (-3.22, -0.22, -2.40); Br (-3.17, 0.95, 0.72); K (-1.38, -1.10, 2.23); Br (0.89, -2.77, 3.54); Br (-3.19, 2.92, -3.06); K (-3.59, 4.04, -0.12); K (0.49, -2.49, -3.51); Br (-0.64, -1.97, -0.74); Br (-0.22, 0.48, -4.09); K (-0.38, 1.37, -0.87); Br (1.57, 0.89, 1.58); K (-0.28, 3.83, -3.50); Br (-0.44, 4.58, -0.41); Br (3.43, -1.77, -2.55); K (2.23, -2.46, 0.71); K (2.85, 0.78, -4.61); Br (5.05, -1.25, 2.08); K (2.84, -0.51, 4.13); Br (2.74, 2.86, -2.28); K (2.37, 3.98, 0.74); Br (5.83, 1.29, -5.06); K (4.16, 0.59, -0.38); K (6.05, 3.09, -2.44); Br (5.47, 3.33, 0.80); K (6.47, -1.33, -3.58); Br (7.36, 0.42, -1.25); K (7.28, 0.94, 1.77)

**Six-legged bug cut from silver chloride, Ag34Cl34**

Root-mean-square spreads of the atoms along three axes (Å): as cut 5.5 × 5.0 × 2.2, relaxed 4.5 × 3.5 × 2.0

Energy released: 35.2 eV, ±2%